## Enthalpies of homolysis (calculated, gas phase, 298.15 K, ±2 kJ/mol)

### C#Cc1cccc(NCCc2ccccc2)c1

bond,radicals formed,enthalpy of homolysis (kJ/mol)
C-C,[C]#C + [c]1cccc(NCCc2ccccc2)c1,584.2
C-N,C#Cc1c[c]ccc1 + [NH]CCc1ccccc1,428.5
C-N,C#Cc1cccc([NH])c1 + [CH2]Cc1ccccc1,318.2
C-C,C#Cc1cccc(N[CH2])c1 + [CH2]c1ccccc1,295.2
C-C,C#Cc1cccc(NC[CH2])c1 + [c]1ccccc1,438.3
C-H,[C]#Cc1cccc(NCCc2ccccc2)c1 + [H],543.3
C-H,C#Cc1[c]ccc(NCCc2ccccc2)c1 + [H],480.9
C-H,C#Cc1c[c]cc(NCCc2ccccc2)c1 + [H],471.2
C-H,C#Cc1cc[c]c(NCCc2ccccc2)c1 + [H],471.0
N-H,C#Cc1cccc([N]CCc2ccccc2)c1 + [H],373.1
C-H,C#Cc1cccc(N[CH]Cc2ccccc2)c1 + [H],383.3
C-H,C#Cc1cccc(NC[CH]c2ccccc2)c1 + [H],377.1
C-H,C#Cc1cccc(NCCc2[c]cccc2)c1 + [H],470.3
C-H,C#Cc1cccc(NCCc2c[c]ccc2)c1 + [H],470.6
C-H,C#Cc1cccc(NCCc2cc[c]cc2)c1 + [H],472.2
C-H,C#Cc1[c]c(NCCc2ccccc2)ccc1 + [H],475.0

### COC(=O)CC=CC(=O)CCc1ccccc1

bond,radicals formed,enthalpy of homolysis (kJ/mol)
C-O,[CH3] + [O]C(=O)CC=CC(=O)CCc1ccccc1,371.4
C-O,C[O] + O=[C]CC=CC(=O)CCc1ccccc1,418.7
C-C,CO[C]=O + [CH2]C=CC(=O)CCc1ccccc1,317.3
C-C,[CH2]C(=O)OC + [CH]=CC(=O)CCc1ccccc1,406.7
C-C,[CH]=CCC(=O)OC + O=[C]CCc1ccccc1,404.3
C-C,COC(=O)CC=C[C]=O + [CH2]Cc1ccccc1,354.0
C-C,[CH2]C(=O)C=CCC(=O)OC + [CH2]c1ccccc1,302.5
C-C,[CH2]CC(=O)C=CCC(=O)OC + [c]1ccccc1,431.1
C-H,[CH2]OC(=O)CC=CC(=O)CCc1ccccc1 + [H],417.2
C-H,COC(=O)[CH]C=CC(=O)CCc1ccccc1 + [H],341.5
C-H,COC(=O)C[C]=CC(=O)CCc1ccccc1 + [H],454.7
C-H,COC(=O)CC=[C]C(=O)CCc1ccccc1 + [H],445.8
C-H,COC(=O)CC=CC(=O)[CH]Cc1ccccc1 + [H],385.0
C-H,COC(=O)CC=CC(=O)C[CH]c1ccccc1 + [H],369.6
C-H,COC(=O)CC=CC(=O)CCc1[c]cccc1 + [H],469.2
C-H,COC(=O)CC=CC(=O)CCc1c[c]ccc1 + [H],470.2
C-H,COC(=O)CC=CC(=O)CCc1cc[c]cc1 + [H],471.9

### C=CC1CCCCC1NC(C)=O

bond,radicals formed,enthalpy of homolysis (kJ/mol)
C-C,[CH]=C + CC(=O)NC1[CH]CCCC1,421.0
C-N,C=CC1[CH]CCCC1 + CC([NH])=O,407.3
C-N,C=CC1CCCCC1[NH] + C[C]=O,405.6
C-C,C=CC1CCCCC1N[C]=O + [CH3],368.1
C-H,[CH]=CC1CCCCC1NC(C)=O + [H],464.0
C-H,C=[C]C1CCCCC1NC(C)=O + [H],451.0
C-H,C=C[C]1CCCCC1NC(C)=O + [H],359.8
C-H,C=CC1[CH]CCCC1NC(C)=O + [H],416.0
C-H,C=CC1C[CH]CCC1NC(C)=O + [H],414.5
C-H,C=CC1CC[CH]CC1NC(C)=O + [H],414.9
C-H,C=CC1CCC[CH]C1NC(C)=O + [H],420.0
C-H,C=CC1CCCC[C]1NC(C)=O + [H],396.2
N-H,C=CC1CCCCC1[N]C(C)=O + [H],446.8
C-H,[CH2]C(=O)NC1CCCCC1C=C + [H],417.7

### NC=C(c1ccccc1)C1CC1

bond,radicals formed,enthalpy of homolysis (kJ/mol)
C-N,[NH2] + [CH]=C(c1ccccc1)C1CC1,432.5
C-C,NC=[C]C1CC1 + [c]1ccccc1,480.4
C-C,NC=[C]c1ccccc1 + [CH]1CC1,442.1
N-H,[NH]C=C(c1ccccc1)C1CC1 + [H],352.4
C-H,N[C]=C(c1ccccc1)C1CC1 + [H],450.7
C-H,NC=C(c1[c]cccc1)C1CC1 + [H],466.4
C-H,NC=C(c1c[c]ccc1)C1CC1 + [H],469.4
C-H,NC=C(c1cc[c]cc1)C1CC1 + [H],472.5
C-H,NC=C([C]1CC1)c1ccccc1 + [H],391.2
C-H,NC=C(c1ccccc1)C1[CH]C1 + [H],455.4

### COC(=O)c1ccc(CO)cn1

bond,radicals formed,enthalpy of homolysis (kJ/mol)
C-O,[CH3] + [O]C(=O)c1ccc(CO)cn1,366.2
C-O,C[O] + O=[C]c1ccc(CO)cn1,420.5
C-C,CO[C]=O + OCc1cc[c]nc1,419.6
C-C,COC(=O)c1cc[c]cn1 + [CH2]O,417.8
C-O,[CH2]c1ccc(C(=O)OC)nc1 + [OH],336.6
C-H,[CH2]OC(=O)c1ccc(CO)cn1 + [H],414.6
C-H,COC(=O)c1[c]cc(CO)cn1 + [H],480.1
C-H,COC(=O)c1c[c]c(CO)cn1 + [H],472.1
C-H,COC(=O)c1ccc([CH]O)cn1 + [H],340.9
O-H,COC(=O)c1ccc(C[O])cn1 + [H],441.1
C-H,COC(=O)c1ccc(CO)[c]n1 + [H],446.7

### c1cc(-c2ccc(C3CCC3)cc2)ccn1

bond,radicals formed,enthalpy of homolysis (kJ/mol)
C-C,[c]1ccncc1 + [c]1ccc(C2CCC2)cc1,493.9
C-C,[c]1ccc(-c2ccncc2)cc1 + [CH]1CCC1,436.4
C-H,[c]1cc(-c2ccc(C3CCC3)cc2)ccn1 + [H],448.9
C-H,[c]1cnccc1-c1ccc(C2CCC2)cc1 + [H],472.1
C-H,[c]1cc(C2CCC2)ccc1-c1ccncc1 + [H],469.6
C-H,[c]1cc(-c2ccncc2)ccc1C1CCC1 + [H],471.4
C-H,c1cc(-c2ccc([C]3CCC3)cc2)ccn1 + [H],356.4
C-H,[CH]1CCC1c1ccc(-c2ccncc2)cc1 + [H],419.0
C-H,[CH]1CC(c2ccc(-c3ccncc3)cc2)C1 + [H],420.1

### CC(Br)CCCN

bond,radicals formed,enthalpy of homolysis (kJ/mol)
C-C,[CH3] + NCCC[CH]Br,375.5
C-Br,C[CH]CCCN + [Br],302.6
C-C,C[CH]Br + [CH2]CCN,375.4
C-C,[CH2]C(C)Br + [CH2]CN,368.9
C-C,[CH2]CC(C)Br + [CH2]N,346.3
C-N,[CH2]CCC(C)Br + [NH2],360.6
C-H,[CH2]C(Br)CCCN + [H],418.7
C-H,C[C](Br)CCCN + [H],407.0
C-H,CC(Br)[CH]CCN + [H],402.1
C-H,CC(Br)C[CH]CN + [H],415.0
C-H,CC(Br)CC[CH]N + [H],386.7
N-H,CC(Br)CCC[NH] + [H],416.3